Computed electron affinities of radicals (isolated molecules, 298.15 K, ±0.017 eV)

{"radical": "CC(C)C[NH]", "anion": "CC(C)C[NH-]", "electron_affinity_ev": 0.719}
{"radical": "C[NH]", "anion": "C[NH-]", "electron_affinity_ev": 0.464}
{"radical": "CN(C)C[NH]", "anion": "CN(C)C[NH-]", "electron_affinity_ev": 0.977}
{"radical": "CP(C)C[NH]", "anion": "CP(C)C[NH-]", "electron_affinity_ev": 1.087}
{"radical": "Cc1ccc(C[NH])cc1", "anion": "Cc1ccc(C[NH-])cc1", "electron_affinity_ev": 0.996}